A relaxed molecule, calculated positions (Å). Atoms in the order of the SMILES, hydrogens last

## C/N=C(/Br)CC(C)C

Double bond: N2=C3

Positions:
C1 -0.499 -2.563 -0.837
N2 -1.670 -1.749 -0.526
C3 -1.535 -0.747 0.213
Br4 -3.130 0.280 0.563
C5 -0.322 -0.174 0.884
C6 0.130 1.163 0.284
C7 0.494 1.013 -1.186
C8 1.304 1.711 1.086
H9 -0.809 -3.375 -1.487
H10 0.264 -1.978 -1.352
H11 -0.060 -2.990 0.066
H12 -0.550 -0.038 1.943
H13 0.494 -0.897 0.806
H14 -0.705 1.862 0.368
H15 0.775 1.976 -1.612
H16 -0.339 0.619 -1.770
H17 1.344 0.337 -1.303
H18 1.629 2.670 0.685
H19 1.036 1.853 2.132
H20 2.152 1.025 1.044